Electron affinities of radicals, calculated (isolated molecules, 298.15 K, ±0.5 kcal/mol)

| radical | anion | electron affinity (kcal/mol) |
| --- | --- | --- |
| [NH]CCN=CCC=O | [NH-]CCN=CCC=O | 29.7 |
| N#C[CH]C1CC=CCC1 | N#C[CH-]C1CC=CCC1 | 34.7 |
| NCCN=C[CH]C=O | NCCN=C[CH-]C=O | 58.8 |
| N#CC1=C[N]N=C1C(F)(F)F | N#Cc1c[n-]nc1C(F)(F)F | 104.4 |